Calculated isomers (isolated molecules, 298.15 K):

**C15H15Cl (±3 kJ/mol)**

isomer	enthalpy above the lowest of these (kJ/mol)
CC(C)c1cccc(-c2ccc(Cl)cc2)c1	0.0
CCc1cccc(Cc2ccc(Cl)cc2)c1	12.1
CC[C@H](c1ccccc1)c1ccc(Cl)cc1	19.4

**C13H13NO5S (±1.3 kJ/mol)**

isomer	enthalpy above the lowest of these (kJ/mol)
O=C(Oc1cncs1)[C@H]1COCC[C@@H]1Oc1ccoc1	0.0
O=C(Oc1cncs1)[C@H]1COCC[C@H]1Oc1ccoc1	1.4

**C14H12BrNO (±3 kJ/mol)**

isomer	enthalpy above the lowest of these (kJ/mol)
O=C(Cc1ccccc1)Nc1cccc(Br)c1	0.0
O=C(N[C@H](Br)c1ccccc1)c1ccccc1	2.4
O=C(NCc1ccccc1)c1cccc(Br)c1	10.5

**C6H11NOS (±0.8 kJ/mol)**

isomer	enthalpy above the lowest of these (kJ/mol)
C[C@]12CCS[C@H]1O[C@H]2N	0.0
C[C@]12CCS[C@H]1O[C@@H]2N	0.8
C[C@]12CCS[C@@H]1O[C@@H]2N	136.7
C[C@]12CCS[C@@H]1O[C@H]2N	145.3

**C10H13O3P (±1 kJ/mol)**

isomer	enthalpy above the lowest of these (kJ/mol)
CP(C)COC(=O)/C=C/c1ccco1	0.0
CP(C)COC(=O)/C=C\c1ccco1	13.1

**C8H14ClNO3 (±2 kJ/mol)**

isomer	enthalpy above the lowest of these (kJ/mol)
CC(=O)NCC(=O)O[C@H](C)CCCl	0.0
CCC[C@H](Cl)C(=O)NCC(=O)OC	23.6

**C7H14O2 (±1.7 kJ/mol)**

isomer	enthalpy above the lowest of these (kJ/mol)
CO[C@H](C)CCC(C)=O	0.0
CC(C)[C@H]1O[C@@H]1CCO	68.6
CC(C)COC[C@H]1CO1	126.7

**C4H7NO4S (±0.8 kJ/mol)**

isomer	enthalpy above the lowest of these (kJ/mol)
CS(=O)(=O)/C=N\C(=O)CO	0.0
CS(=O)(=O)/C=N/C(=O)CO	3.5